Vibrations (calculated, isolated molecules, harmonic):

CC(=O)[C@H](O)C(=O)CC(=O)O, C6H8O5:

Frequencies (harmonic, cm-1): 41, 58, 81, 98, 129, 143, 177, 277, 320, 371, 408, 434, 492, 527, 547, 575, 608, 643, 667, 674, 814, 891, 911, 961, 993, 1043, 1155, 1161, 1186, 1215, 1235, 1268, 1318, 1340, 1404, 1412, 1420, 1446, 1468, 1483, 1772, 1785, 1804, 3004, 3058, 3085, 3134, 3146, 3172, 3649, 3764
Zero-point energy: 375 kJ/mol
Entropy at 298.15 K (vibrations below 60 cm^-1 counted as 60): 444.4 J/(mol K)
Rotational constants (GHz): 1.508, 0.919, 0.805

CC(=O)[C@H](O)C(=O)CCCO, C7H12O4:

Frequencies (harmonic, cm-1): 44, 54, 92, 127, 145, 158, 177, 207, 286, 307, 313, 393, 423, 447, 467, 514, 543, 574, 627, 679, 772, 815, 867, 909, 940, 995, 1027, 1032, 1098, 1118, 1148, 1165, 1191, 1208, 1227, 1267, 1297, 1339, 1375, 1388, 1406, 1410, 1418, 1441, 1449, 1480, 1484, 1486, 1525, 1758, 1774, 3025, 3033, 3041, 3043, 3049, 3080, 3082, 3100, 3125, 3169, 3664, 3799
Zero-point energy: 500 kJ/mol
Entropy at 298.15 K (vibrations below 60 cm^-1 counted as 60): 453.9 J/(mol K)
Rotational constants (GHz): 1.566, 0.794, 0.682

CC(=O)[C@H](O)C(=O)CS, C5H8O3S:

Frequencies (harmonic, cm-1): 53, 81, 88, 120, 154, 185, 263, 301, 316, 393, 440, 507, 535, 570, 605, 652, 749, 785, 844, 866, 989, 1002, 1042, 1148, 1159, 1212, 1235, 1253, 1295, 1341, 1406, 1411, 1451, 1467, 1481, 1761, 1774, 2710, 3014, 3055, 3102, 3131, 3173, 3176, 3658
Zero-point energy: 335 kJ/mol
Entropy at 298.15 K (vibrations below 60 cm^-1 counted as 60): 420.8 J/(mol K)
Rotational constants (GHz): 1.647, 1.140, 1.023